**Enthalpies of isomers (computed, isolated molecules, 298.15 K)**

**C11H14N2 (±0.6 kcal/mol)**

{"isomer": "C#Cc1cc(CC)cc(N(C)C)n1", "delta_h_relative_to_the_lowest_isomer_listed_kcal_per_mol": 40.7}
{"isomer": "CC#CC[C@H](N)c1ccc(N)cc1", "delta_h_relative_to_the_lowest_isomer_listed_kcal_per_mol": 29.6}
{"isomer": "CC(C)/C=C/C=N/c1ccncc1", "delta_h_relative_to_the_lowest_isomer_listed_kcal_per_mol": 19.2}
{"isomer": "c1cc2c(cn1)C[C@H]1CCNC[C@@H]21", "delta_h_relative_to_the_lowest_isomer_listed_kcal_per_mol": 0.0}

**C4H8ClFO2 (±0.4 kcal/mol)**

{"isomer": "COC(Cl)(CF)OC", "delta_h_relative_to_the_lowest_isomer_listed_kcal_per_mol": 22.0}
{"isomer": "FCOCOCCCl", "delta_h_relative_to_the_lowest_isomer_listed_kcal_per_mol": 19.9}
{"isomer": "O[C@@H](CCl)[C@H](O)CF", "delta_h_relative_to_the_lowest_isomer_listed_kcal_per_mol": 7.0}
{"isomer": "CO[C@](O)(Cl)CCF", "delta_h_relative_to_the_lowest_isomer_listed_kcal_per_mol": 6.9}
{"isomer": "OC(O)(CF)CCCl", "delta_h_relative_to_the_lowest_isomer_listed_kcal_per_mol": 0.0}

**C12H23N (±0.2 kcal/mol)**

{"isomer": "C1CCC[C@H]2NCCCC[C@H]2CC1", "delta_h_relative_to_the_lowest_isomer_listed_kcal_per_mol": 1.4}
{"isomer": "C1CCC[C@H]2NCCCC[C@@H]2CC1", "delta_h_relative_to_the_lowest_isomer_listed_kcal_per_mol": 0.0}

**C13H13NO2 (±0.3 kcal/mol)**

{"isomer": "COc1ccc([C@H]2CC[C@H](C#N)C2=O)cc1", "delta_h_relative_to_the_lowest_isomer_listed_kcal_per_mol": 0.2}
{"isomer": "COc1ccc([C@H]2CC[C@@H](C#N)C2=O)cc1", "delta_h_relative_to_the_lowest_isomer_listed_kcal_per_mol": 0.0}

**C14H24N2O2 (±0.3 kcal/mol)**

{"isomer": "CC(C)[C@H]1CC[C@]2(CO)CN(/C=N/O)[C@@H]3CC[C@@]312", "delta_h_relative_to_the_lowest_isomer_listed_kcal_per_mol": 27.0}
{"isomer": "CC(C)[C@H]1CC[C@]2(CO)CN(/C=N/O)[C@@H]3CC[C@]312", "delta_h_relative_to_the_lowest_isomer_listed_kcal_per_mol": 12.0}
{"isomer": "CC(C)[C@H]1CC[C@]2(CO)CN(/C=N/O)[C@H]3CC[C@]132", "delta_h_relative_to_the_lowest_isomer_listed_kcal_per_mol": 0.0}

**C9H15NOS2 (±0.6 kcal/mol)**

{"isomer": "CS[C@H]1S[C@H]1/C=N/[C@@H]1CCCOC1", "delta_h_relative_to_the_lowest_isomer_listed_kcal_per_mol": 24.8}
{"isomer": "C1C[C@H]2CN[C@H]3CSCO[C@@]23CS1", "delta_h_relative_to_the_lowest_isomer_listed_kcal_per_mol": 0.0}

**C8H8BrNO2 (±0.2 kcal/mol)**

{"isomer": "O/N=C(\\CBr)Oc1ccccc1", "delta_h_relative_to_the_lowest_isomer_listed_kcal_per_mol": 0.5}
{"isomer": "O/N=C(/CBr)Oc1ccccc1", "delta_h_relative_to_the_lowest_isomer_listed_kcal_per_mol": 0.0}

**C6H9BO6 (±0.2 kcal/mol)**

{"isomer": "O=C(O)C[C@H]1COC(=O)[C@H]1B(O)O", "delta_h_relative_to_the_lowest_isomer_listed_kcal_per_mol": 4.7}
{"isomer": "O=C(O)C[C@H]1COC(=O)[C@@H]1B(O)O", "delta_h_relative_to_the_lowest_isomer_listed_kcal_per_mol": 0.0}